Distorted molecules, calculated positions (Å) and forces (kJ/mol/Å, ±0.9). Atoms in the order of the SMILES, hydrogens last

## C#Cc1ccc(C(C)=O)s1

Energy above the relaxed shape: 152.9 kJ/mol

atom x y z Fx Fy Fz
C1 0.523 -3.087 3.324 -99.6 653.7 -773.2
C2 0.413 -2.265 2.381 28.8 -110.4 189.8
C3 0.311 -1.237 1.333 11.1 -100.1 -18.6
C4 1.126 -1.143 0.173 59.4 -0.2 133.1
C5 0.714 -0.076 -0.650 -318.3 1.1 269.4
C6 -0.516 0.582 -0.172 591.5 -555.1 55.0
C7 -1.216 1.542 -0.797 103.6 325.4 -352.3
C8 -0.701 2.185 -2.076 224.9 -37.2 -108.8
O9 -2.137 2.009 -0.247 -453.3 198.7 202.1
S10 -1.003 -0.089 1.304 36.9 -76.1 43.6
H11 0.625 -3.680 4.058 61.6 -384.8 461.0
H12 2.085 -1.753 0.097 -157.6 87.1 -15.2
H13 1.144 0.213 -1.534 104.3 53.9 -186.3
H14 -1.234 3.081 -2.444 -28.4 -87.4 44.4
H15 -0.596 1.385 -2.874 -22.3 106.8 64.2
H16 0.374 2.576 -1.909 -142.6 -75.2 -8.2

## O=C/C=C\C=C/C1CC1

Energy above the relaxed shape: 131.7 kJ/mol

atom x y z Fx Fy Fz
O1 -0.182 -3.138 -0.714 193.7 -720.4 -529.5
C2 -0.210 -2.352 0.082 -639.6 962.2 213.3
C3 0.418 -1.998 1.263 267.2 -123.3 209.3
C4 0.333 -0.897 2.031 -39.0 19.9 -41.3
C5 -0.444 0.314 1.754 4.2 0.9 1.3
C6 -0.449 1.019 0.612 1.0 -4.1 -5.0
C7 0.328 0.745 -0.604 -4.3 1.3 -2.7
C8 0.626 1.891 -1.539 2.4 1.8 -2.4
C9 -0.370 0.852 -1.944 2.8 2.2 5.9
H10 -1.175 -1.482 -0.148 176.2 -133.6 81.4
H11 1.062 -2.819 1.552 37.6 8.1 69.3
H12 0.882 -0.895 2.967 -5.3 -11.9 -2.6
H13 -1.011 0.707 2.591 4.0 -1.9 -0.4
H14 -1.069 1.909 0.578 0.6 -0.2 0.3
H15 1.087 -0.019 -0.527 -0.8 -1.7 -0.2
H16 0.256 2.865 -1.257 -0.4 1.7 0.1
H17 1.588 1.893 -2.028 0.5 0.4 0.5
H18 -1.415 1.124 -1.928 -0.6 -1.4 0.4
H19 -0.093 0.138 -2.703 -0.1 -0.1 1.9

## CC#C/C=C\N(C)C[N+](=O)[O-]

Energy above the relaxed shape: 227.9 kJ/mol

atom x y z Fx Fy Fz
C1 0.966 -3.337 -0.917 -67.8 247.4 -468.2
C2 1.298 -1.945 -0.712 164.0 778.9 90.7
C3 1.563 -0.668 -0.545 -167.6 -701.1 -57.8
C4 1.799 0.696 -0.160 714.0 -620.1 -239.0
C5 0.983 1.598 0.013 -566.3 809.6 347.1
N6 -0.438 1.612 0.100 168.7 -227.3 -191.1
C7 -1.023 2.523 0.973 -435.2 239.0 -272.1
C8 -1.153 0.473 -0.353 128.0 -65.6 -13.9
N9 -1.277 -0.692 0.665 146.7 206.5 369.6
O10 -0.883 -0.468 1.865 -73.3 -31.5 -269.5
O11 -1.795 -1.698 0.308 -64.6 -134.5 -85.3
H12 0.663 -3.498 -2.038 59.6 24.7 183.5
H13 1.780 -3.894 -0.733 251.2 -227.1 81.8
H14 0.140 -3.548 -0.382 -252.2 -109.0 199.5
H15 2.914 0.945 -0.192 -165.3 -12.0 25.5
H16 1.339 2.614 0.423 -27.7 -154.5 -103.3
H17 -2.152 2.839 0.534 250.8 -105.3 106.4
H18 -1.178 2.235 1.940 -15.0 -102.2 248.2
H19 -0.585 3.491 0.938 93.8 55.0 -0.8
H20 -2.174 0.712 -0.513 -89.0 25.3 -37.9
H21 -0.681 -0.076 -1.221 -52.8 103.8 86.7